Conformers, computed (isolated molecules, atoms numbered as in the SMILES, hydrogens last, ±0.4 kJ/mol)

CN[C@@H]1[C@@H]([N+](=O)[O-])[C@@H](C(=O)O)C[C@@H]1NCc1ncno1

conformer: shape | relative energy (kJ/mol)
1: C1-N2-C3-C4 -173°; C3-C4-N5-O6 -18°; C4-C8-C9-O10 -141°; C8-C9-O11-H28 180°; C12-C13-N14-C15 79°; hydrogen bond N2-H···O6 2.29 Å; hydrogen bond N14-H···N2 2.26 Å | 0.00
2: C1-N2-C3-C4 -90°; C3-C4-N5-O6 94°; C4-C8-C9-O10 144°; C8-C9-O11-H28 -179°; C12-C13-N14-C15 165°; hydrogen bond N2-H···N14 2.22 Å | 1.90
3: C1-N2-C3-C4 -89°; C3-C4-N5-O6 93°; C4-C8-C9-O10 143°; C8-C9-O11-H28 -179°; C12-C13-N14-C15 164°; hydrogen bond N2-H···N14 2.22 Å | 6.27
4: C1-N2-C3-C4 -172°; C3-C4-N5-O6 -17°; C4-C8-C9-O10 -136°; C8-C9-O11-H28 -180°; C12-C13-N14-C15 77°; hydrogen bond N14-H···N2 2.26 Å | 10.09
5: C1-N2-C3-C4 -73°; C3-C4-N5-O6 159°; C4-C8-C9-O10 28°; C8-C9-O11-H28 -178°; C12-C13-N14-C15 83° | 10.13

CN[C@@H]1[C@@H]([N+](=O)[O-])[C@H](C(=O)O)C[C@@H]1NCc1ncno1

1: C1-N2-C3-C4 -168°; C3-C4-N5-O6 -69°; C4-C8-C9-O10 -145°; C8-C9-O11-H28 177°; C12-C13-N14-C15 76° | 0.00
2: C1-N2-C3-C4 -164°; C3-C4-N5-O6 99°; C4-C8-C9-O10 -137°; C8-C9-O11-H28 178°; C12-C13-N14-C15 165° | 2.78
3: C1-N2-C3-C4 -81°; C3-C4-N5-O6 104°; C4-C8-C9-O10 27°; C8-C9-O11-H28 -177°; C12-C13-N14-C15 61° | 10.31
4: C1-N2-C3-C4 -77°; C3-C4-N5-O6 87°; C4-C8-C9-O10 -32°; C8-C9-O11-H28 176°; C12-C13-N14-C15 173° | 13.66
5: C1-N2-C3-C4 -82°; C3-C4-N5-O6 -110°; C4-C8-C9-O10 -9°; C8-C9-O11-H28 173°; C12-C13-N14-C15 67° | 14.64

CN[C@@H]1[C@@H](B(O)O)[C@@H](Cl)CS[C@@H]1NO

1: C1-N2-C3-C4 -137°; C3-C4-B5-O6 -22°; C4-B5-O6-H21 -175°; C4-B5-O7-H22 1°; S11-C12-N13-O14 59°; N2 on C3 axial; B5 on C4 axial; Cl9 on C8 equatorial; N13 on C12 equatorial | 0.00
2: C1-N2-C3-C4 -171°; C3-C4-B5-O6 2°; C4-B5-O6-H21 178°; C4-B5-O7-H22 -177°; S11-C12-N13-O14 80°; N2 on C3 equatorial; B5 on C4 equatorial; Cl9 on C8 axial; N13 on C12 axial; hydrogen bond N2-H···O6 2.15 Å; hydrogen bond N13-H···N2 2.27 Å | 2.04
3: C1-N2-C3-C4 -62°; C3-C4-B5-O6 87°; C4-B5-O6-H21 179°; C4-B5-O7-H22 176°; S11-C12-N13-O14 53°; N2 on C3 axial; B5 on C4 axial; Cl9 on C8 equatorial; N13 on C12 equatorial | 10.23
4: C1-N2-C3-C4 -171°; C3-C4-B5-O6 2°; C4-B5-O6-H21 178°; C4-B5-O7-H22 -177°; S11-C12-N13-O14 -79°; N2 on C3 equatorial; B5 on C4 equatorial; Cl9 on C8 axial; N13 on C12 axial; hydrogen bond N2-H···O6 2.20 Å | 16.32
5: C1-N2-C3-C4 -54°; C3-C4-B5-O6 86°; C4-B5-O6-H21 180°; C4-B5-O7-H22 176°; S11-C12-N13-O14 -161°; N2 on C3 axial; B5 on C4 axial; Cl9 on C8 equatorial; N13 on C12 equatorial; hydrogen bond O14-H···N2 2.19 Å | 21.79

CN[C@@H]1[C@@H](B(O)O)[C@@H](Cl)CS[C@H]1NO

1: C1-N2-C3-C4 -142°; C3-C4-B5-O6 -118°; C4-B5-O6-H21 -180°; C4-B5-O7-H22 8°; S11-C12-N13-O14 -161°; N2 on C3 equatorial; B5 on C4 equatorial; Cl9 on C8 axial; N13 on C12 equatorial | 0.00
2: C1-N2-C3-C4 -56°; C3-C4-B5-O6 100°; C4-B5-O6-H21 178°; C4-B5-O7-H22 176°; S11-C12-N13-O14 -65°; N2 on C3 axial; B5 on C4 axial; Cl9 on C8 equatorial; N13 on C12 axial; hydrogen bond N13-H···O6 2.21 Å | 0.90
3: C1-N2-C3-C4 69°; C3-C4-B5-O6 62°; C4-B5-O6-H21 -177°; C4-B5-O7-H22 179°; S11-C12-N13-O14 -167°; N2 on C3 equatorial; B5 on C4 equatorial; Cl9 on C8 axial; N13 on C12 equatorial | 19.15
4: C1-N2-C3-C4 -167°; C3-C4-B5-O6 42°; C4-B5-O6-H21 179°; C4-B5-O7-H22 -177°; S11-C12-N13-O14 -56° | 23.28

CN[C@@H]1[C@@H](B(O)O)[C@H](Cl)CS[C@@H]1NO

1: C1-N2-C3-C4 -160°; C3-C4-B5-O6 62°; C4-B5-O6-H21 179°; C4-B5-O7-H22 1°; S11-C12-N13-O14 60°; N2 on C3 equatorial; B5 on C4 equatorial; Cl9 on C8 equatorial; N13 on C12 axial | 0.00
2: C1-N2-C3-C4 -161°; C3-C4-B5-O6 61°; C4-B5-O6-H21 179°; C4-B5-O7-H22 0°; S11-C12-N13-O14 65°; N2 on C3 equatorial; B5 on C4 equatorial; Cl9 on C8 equatorial; N13 on C12 axial | 4.40
3: C1-N2-C3-C4 -169°; C3-C4-B5-O6 60°; C4-B5-O6-H21 179°; C4-B5-O7-H22 -2°; S11-C12-N13-O14 -74°; N2 on C3 equatorial; B5 on C4 equatorial; Cl9 on C8 equatorial; N13 on C12 axial | 12.40
4: C1-N2-C3-C4 -171°; C3-C4-B5-O6 -115°; C4-B5-O6-H21 180°; C4-B5-O7-H22 -180°; S11-C12-N13-O14 153°; N2 on C3 equatorial; B5 on C4 equatorial; Cl9 on C8 equatorial; N13 on C12 axial | 12.72
5: C1-N2-C3-C4 -169°; C3-C4-B5-O6 66°; C4-B5-O6-H21 180°; C4-B5-O7-H22 179°; S11-C12-N13-O14 63°; N2 on C3 equatorial; B5 on C4 equatorial; Cl9 on C8 equatorial; N13 on C12 axial | 13.70

CN[C@@H]1[C@@H](B(O)O)[C@H](Cl)CS[C@H]1NO

1: C1-N2-C3-C4 -142°; C3-C4-B5-O6 56°; C4-B5-O6-H21 178°; C4-B5-O7-H22 -1°; S11-C12-N13-O14 -60°; N2 on C3 equatorial; B5 on C4 equatorial; Cl9 on C8 equatorial; N13 on C12 equatorial | 0.00
2: C1-N2-C3-C4 -138°; C3-C4-B5-O6 -125°; C4-B5-O6-H21 1°; C4-B5-O7-H22 179°; S11-C12-N13-O14 -161°; N2 on C3 equatorial; B5 on C4 equatorial; Cl9 on C8 equatorial; N13 on C12 equatorial | 4.57
3: C1-N2-C3-C4 -113°; C3-C4-B5-O6 77°; C4-B5-O6-H21 -180°; C4-B5-O7-H22 179°; S11-C12-N13-O14 74°; N2 on C3 equatorial; B5 on C4 equatorial; Cl9 on C8 equatorial; N13 on C12 equatorial | 6.67
4: C1-N2-C3-C4 -102°; C3-C4-B5-O6 -99°; C4-B5-O6-H21 179°; C4-B5-O7-H22 179°; S11-C12-N13-O14 -80°; N2 on C3 equatorial; B5 on C4 equatorial; Cl9 on C8 equatorial; N13 on C12 equatorial; hydrogen bond N13-H···N2 2.24 Å | 7.02
5: C1-N2-C3-C4 -134°; C3-C4-B5-O6 130°; C4-B5-O6-H21 14°; C4-B5-O7-H22 6°; S11-C12-N13-O14 -160°; N2 on C3 equatorial; B5 on C4 equatorial; Cl9 on C8 equatorial; N13 on C12 equatorial; hydrogen bond N2-H···O14 2.23 Å; hydrogen bond O7-H···N2 1.81 Å | 7.31